# Computed conformers (isolated molecules, atoms numbered as in the SMILES, hydrogens last, ±0.004 eV)

## C[Si](C)(C)c1noc2c1[C@@H](C[C@H](O)Nc1nnno1)CCN2

| conformer | shape | energy above the lowest (eV) |
| --- | --- | --- |
| 1 | C1-Si2-C5-N6 -144°; C9-C10-C11-C12 -66°; C10-C11-C12-O13 -64°; C11-C12-O13-H36 173°; C11-C12-N14-C15 177°; hydrogen bond O13-H···N16 2.24 Å | 0.000 |
| 2 | C1-Si2-C5-N6 -18°; C9-C10-C11-C12 178°; C10-C11-C12-O13 179°; C11-C12-O13-H36 168°; C11-C12-N14-C15 -179° | 0.015 |
| 3 | C1-Si2-C5-N6 -20°; C9-C10-C11-C12 -62°; C10-C11-C12-O13 -63°; C11-C12-O13-H36 -61°; C11-C12-N14-C15 76°; hydrogen bond O13-H···N16 2.21 Å | 0.052 |
| 4 | C1-Si2-C5-N6 -153°; C9-C10-C11-C12 -177°; C10-C11-C12-O13 178°; C11-C12-O13-H36 170°; C11-C12-N14-C15 -126° | 0.079 |
| 5 | C1-Si2-C5-N6 97°; C9-C10-C11-C12 -169°; C10-C11-C12-O13 -171°; C11-C12-O13-H36 -48°; C11-C12-N14-C15 74° | 0.114 |

## C[Si](C)(C)c1oc(CN)cc1C(=O)NC#C[C@@H]1CCCCNC1

| conformer | shape | energy above the lowest (eV) |
| --- | --- | --- |
| 1 | C1-Si2-C5-O6 -118°; O6-C7-C8-N9 63°; C7-C8-N9-H35 -61°; C10-C11-C12-O13 179°; C11-C12-N14-C15 -179° | 0.000 |
| 2 | C1-Si2-C5-O6 119°; O6-C7-C8-N9 165°; C7-C8-N9-H35 -71°; C10-C11-C12-O13 177°; C11-C12-N14-C15 -180° | 0.039 |
| 3 | C1-Si2-C5-O6 3°; O6-C7-C8-N9 62°; C7-C8-N9-H35 -61°; C10-C11-C12-O13 173°; C11-C12-N14-C15 -179° | 0.043 |
| 4 | C1-Si2-C5-O6 123°; O6-C7-C8-N9 -179°; C7-C8-N9-H35 -60°; C10-C11-C12-O13 171°; C11-C12-N14-C15 -179° | 0.053 |
| 5 | C1-Si2-C5-O6 122°; O6-C7-C8-N9 -65°; C7-C8-N9-H35 176°; C10-C11-C12-O13 172°; C11-C12-N14-C15 -178° | 0.071 |